Geometry (calculated, gas phase, Å, at the energy minimum)

35
C16H15FO3
H -4.6707 0.0111 0.5906
C 2.6901 2.7177 -0.7360
O 1.5946 -0.1302 2.0865
C -2.1661 -0.9932 -0.0449
C 1.2959 0.2834 3.4074
C -0.7827 -1.0283 -0.2089
H 2.9721 3.4587 -1.4676
C -2.4288 -1.3311 -2.4253
H -4.6664 -1.7533 0.8410
C -4.9463 -0.9511 0.1567
C 2.3975 3.0912 0.5575
H 1.8136 2.5489 2.5293
H 2.1604 0.7548 3.8762
C 2.6092 1.3638 -1.0482
H 3.1623 -1.3981 -0.8071
O 1.7218 -1.3852 -2.7975
C -1.0592 -1.3602 -2.5737
H -3.0915 -1.4484 -3.2703
C 2.2467 0.4086 -0.1056
C 1.9535 0.8372 1.1973
H 1.0367 -0.6193 3.9502
H -0.1565 -0.9065 0.6640
H 2.8299 1.0355 -2.0557
C -2.9904 -1.1457 -1.1562
C 2.1797 -1.0505 -0.4926
C 2.0291 2.1852 1.5379
O -4.3439 -1.1300 -1.1118
H 1.8552 -1.6486 0.3546
H -6.0167 -0.9784 -0.0153
C 1.2551 -1.2423 -1.6824
H -2.5792 -0.8489 0.9411
H -0.6110 -1.5001 -3.5470
F 2.4686 4.3888 0.8998
C -0.2143 -1.2095 -1.4655
H 0.4516 0.9743 3.4216

Structure: COc1ccc(C(=O)Cc2ccc(F)cc2OC)cc1